## Bond dissociation enthalpy by substituent, calculated (gas phase, 298.15 K, ±0.02 eV)

substituent,molecule,product,bond dissociation enthalpy (eV)
acetoxy,CC(=O)OCC(=O)N(C)CN(C)C,CC(=O)OCC(=O)N(C)[CH]N(C)C + [H],3.917
hydroxymethyl,CN(C)CN(C)C(=O)CCO,CN(C)[CH]N(C)C(=O)CCO + [H],3.955
fluoro,CN(C)CN(C)C(=O)CF,CN(C)[CH]N(C)C(=O)CF + [H],3.986
methylthio,CSCC(=O)N(C)CN(C)C,CSCC(=O)N(C)[CH]N(C)C + [H],3.994
aminomethyl,CN(C)CN(C)C(=O)CCN,CN(C)[CH]N(C)C(=O)CCN + [H],4.072

substituent,molecule,product,bond dissociation enthalpy (eV)
vinyl,C=CCNC(=O)NCC(C)C,C=CC[N]C(=O)NCC(C)C + [H],4.411
aminomethyl,CC(C)CNC(=O)NCCN,CC(C)CNC(=O)[N]CCN + [H],4.441
fluoro,CC(C)CNC(=O)NCF,CC(C)CNC(=O)[N]CF + [H],4.497
hydroxy,CC(C)CNC(=O)NCO,CC(C)CNC(=O)[N]CO + [H],4.497
methylsulfonyl,CC(C)CNC(=O)NCS(C)(=O)=O,CC(C)CNC(=O)[N]CS(C)(=O)=O + [H],4.553

substituent,molecule,product,bond dissociation enthalpy (eV)
mercapto,OCc1cccc(OCS)c1,OCc1cc[c]c(OCS)c1 + [H],4.873
carbamoyl,NC(=O)COc1cccc(CO)c1,NC(=O)COc1[c]ccc(CO)c1 + [H],4.900
vinyl,C=CCOc1cccc(CO)c1,C=CCOc1[c]ccc(CO)c1 + [H],4.905
fluoro,OCc1cccc(OCF)c1,OCc1cc[c]c(OCF)c1 + [H],4.928
acetamido,CC(=O)NCOc1cccc(CO)c1,CC(=O)NCOc1[c]ccc(CO)c1 + [H],4.972